## Vibrations (computed, isolated molecules, harmonic)

### FC(F)(F)c1ccc(/C=C\c2ccccc2)cc1, C15H11F3

Vibrational wavenumbers, cm⁻¹: 4, 26, 31, 56, 98, 124, 172, 196, 239, 265, 320, 373, 403, 408, 414, 444, 481, 516, 560, 577, 585, 609, 628, 643, 694, 710, 741, 756, 766, 784, 808, 851, 856, 861, 895, 942, 979, 990, 991, 994, 1007, 1017, 1036, 1049, 1090, 1100, 1129, 1172, 1174, 1175, 1200, 1205, 1207, 1231, 1256, 1318, 1335, 1345, 1357, 1358, 1432, 1448, 1481, 1531, 1557, 1617, 1624, 1649, 1665, 1684, 3144, 3163, 3175, 3183, 3184, 3191, 3198, 3199, 3209, 3212, 3213
Zero-point energy: 137.7 kcal/mol
Entropy at 298.15 K (vibrations below 60 cm^-1 counted as 60): 512.3 J/(mol K)
Rotational constants (GHz): 0.869, 0.202, 0.178

### CCO[C@@H]1CC[C@@]2(O)CCS[C@H]2[C@@]1(Cl)C(=O)Nc1ccncn1, C15H20ClN3O3S

Vibrational wavenumbers, cm⁻¹: 16, 36, 45, 64, 68, 84, 108, 122, 143, 144, 171, 194, 207, 215, 231, 246, 258, 265, 278, 307, 327, 347, 367, 383, 406, 414, 425, 430, 474, 496, 521, 554, 569, 576, 632, 653, 672, 683, 706, 717, 777, 779, 793, 805, 835, 858, 871, 878, 887, 909, 928, 957, 987, 998, 1005, 1020, 1024, 1030, 1039, 1041, 1092, 1095, 1096, 1108, 1116, 1140, 1150, 1155, 1188, 1194, 1204, 1211, 1213, 1224, 1247, 1272, 1282, 1312, 1319, 1328, 1333, 1342, 1345, 1360, 1372, 1383, 1396, 1411, 1416, 1424, 1425, 1476, 1490, 1492, 1493, 1499, 1505, 1512, 1518, 1554, 1619, 1634, 1755, 3019, 3042, 3046, 3048, 3055, 3057, 3063, 3073, 3096, 3098, 3104, 3109, 3123, 3132, 3140, 3183, 3193, 3265, 3587, 3802
Zero-point energy: 218.6 kcal/mol
Entropy at 298.15 K (vibrations below 60 cm^-1 counted as 60): 637.4 J/(mol K)
Rotational constants (GHz): 0.339, 0.158, 0.140